A distorted molecule: calculated positions (Å) and forces (eV/Å, ±0.009); atoms in the order of the SMILES, hydrogens last

CP(C)CC(=O)/C=C(/O)c1ccc(Cl)cc1:

Energy above the relaxed shape: 2.930 eV

30
positions, forces
C 1.270 3.371 -1.164 -0.015 -0.030 -0.006
P 1.111 1.550 -1.030 0.000 -0.011 0.012
C 0.226 1.202 -2.601 -0.023 0.019 -0.007
C -0.358 1.440 0.106 0.032 0.026 -0.018
C 0.038 1.586 1.556 -0.041 -0.049 -0.011
O 0.538 2.634 1.934 0.023 0.061 0.016
C -0.250 0.547 2.560 0.026 0.004 0.030
C -0.502 -0.768 2.403 -0.181 -0.062 0.076
O -0.900 -1.545 3.446 0.009 0.030 0.022
C -0.354 -1.570 1.176 -0.502 0.737 1.376
C 0.810 -1.482 0.415 -1.864 3.623 6.570
C 0.680 -2.248 -0.571 12.799 0.867 -8.756
C -0.085 -3.067 -1.140 -6.194 -4.249 -1.177
Cl 0.075 -3.992 -2.592 0.367 0.460 0.343
C -1.243 -3.190 -0.379 -1.224 -0.833 -0.192
C -1.369 -2.445 0.785 -0.165 -0.014 0.082
H 2.034 3.607 -1.903 0.010 0.009 -0.006
H 0.328 3.837 -1.460 -0.004 0.005 -0.004
H 1.575 3.769 -0.199 0.008 0.009 0.019
H -0.067 0.152 -2.637 0.014 0.003 0.001
H -0.662 1.826 -2.716 0.016 -0.014 0.007
H 0.899 1.393 -3.437 -0.002 -0.012 0.002
H -0.879 0.507 -0.095 -0.022 -0.020 0.001
H -1.032 2.269 -0.121 -0.009 0.002 0.003
H -0.259 0.945 3.570 -0.004 -0.002 -0.013
H -1.056 -0.982 4.210 0.008 -0.005 0.010
H 1.610 -0.826 0.726 0.125 -0.256 -0.458
H 1.844 -2.152 -1.349 -3.042 -0.286 1.977
H -2.027 -3.859 -0.699 -0.188 -0.025 0.123
H -2.261 -2.533 1.388 0.040 0.011 -0.023

Bond to hydrogen, length, relaxed length, force on H away from its neighbour:
C1–H17 1.089 1.089 0.013
C1–H18 1.092 1.092 0.007
C1–H19 1.087 1.087 0.022
C3–H20 1.091 1.091 -0.007
C3–H21 1.091 1.091 -0.022
C3–H22 1.090 1.090 -0.005
C4–H23 1.087 1.087 0.028
C4–H24 1.092 1.092 0.006
C7–H25 1.086 1.086 -0.013
O9–H26 0.962 0.962 0.004
C11–H27 1.080 1.080 -0.195
C12–H28 1.403 1.080 -3.639
C15–H29 1.079 1.079 0.116
C16–H30 1.080 1.080 -0.047